Computed conformers (isolated molecules, atoms numbered as in the SMILES, hydrogens last, ±0.004 eV)

CC(=O)[C@H](C[S@](C)=O)C(=O)O

conformer: shape, ΔE (eV)
- 1: C1-C2-C4-C5 -179°; C2-C4-C5-S6 134°; C4-C5-S6-C7 164°; C2-C4-C9-O10 8°; C4-C9-O11-H21 -1°; hydrogen bond O11-H···O8 1.69 Å, 0.000
- 2: C1-C2-C4-C5 152°; C2-C4-C5-S6 -60°; C4-C5-S6-C7 110°; C2-C4-C9-O10 -110°; C4-C9-O11-H21 -3°; hydrogen bond O11-H···O8 1.65 Å, 0.073
- 3: C1-C2-C4-C5 -137°; C2-C4-C5-S6 68°; C4-C5-S6-C7 168°; C2-C4-C9-O10 124°; C4-C9-O11-H21 179°, 0.078
- 4: C1-C2-C4-C5 -46°; C2-C4-C5-S6 -66°; C4-C5-S6-C7 -179°; C2-C4-C9-O10 172°; C4-C9-O11-H21 6°; hydrogen bond O11-H···O3 1.67 Å, 0.103
- 5: C1-C2-C4-C5 -158°; C2-C4-C5-S6 72°; C4-C5-S6-C7 168°; C2-C4-C9-O10 -6°; C4-C9-O11-H21 179°, 0.121

C=C(CO/C=C\S)C(F)F

- 1: C1-C2-C3-O4 -6°; C2-C3-O4-C5 -78°; C3-O4-C5-C6 157°; C5-C6-S7-H17 5°; C1-C2-C8-F9 -125°, 0.000
- 2: C1-C2-C3-O4 -131°; C2-C3-O4-C5 66°; C3-O4-C5-C6 -150°; C5-C6-S7-H17 -5°; C1-C2-C8-F9 -126°, 0.022
- 3: C1-C2-C3-O4 8°; C2-C3-O4-C5 78°; C3-O4-C5-C6 -155°; C5-C6-S7-H17 167°; C1-C2-C8-F9 125°, 0.042
- 4: C1-C2-C3-O4 3°; C2-C3-O4-C5 -175°; C3-O4-C5-C6 -166°; C5-C6-S7-H17 5°; C1-C2-C8-F9 121°, 0.043
- 5: C1-C2-C3-O4 -121°; C2-C3-O4-C5 -168°; C3-O4-C5-C6 -162°; C5-C6-S7-H17 3°; C1-C2-C8-F9 -123°, 0.054